Computed conformers (gas phase, atoms numbered as in the SMILES, hydrogens last, ±0.1 kcal/mol)

Cc1cccc(NC(=O)CBr)c1

| conformer | shape | ΔE (kcal/mol) |
| --- | --- | --- |
| 1 | C5-C6-N7-C8 -180°; C6-N7-C8-O9 1°; N7-C8-C10-Br11 -1° | 0.00 |
| 2 | C5-C6-N7-C8 -1°; C6-N7-C8-O9 1°; N7-C8-C10-Br11 5° | 0.10 |
| 3 | C5-C6-N7-C8 -129°; C6-N7-C8-O9 176°; N7-C8-C10-Br11 -102° | 4.47 |
| 4 | C5-C6-N7-C8 -52°; C6-N7-C8-O9 -176°; N7-C8-C10-Br11 101° | 4.59 |
| 5 | C5-C6-N7-C8 54°; C6-N7-C8-O9 -179°; N7-C8-C10-Br11 150° | 6.46 |

O=C(O)[C@@H](Br)Cc1ccc([N+](=O)[O-])cc1

| conformer | shape | ΔE (kcal/mol) |
| --- | --- | --- |
| 1 | O1-C2-O3-H16 2°; O1-C2-C4-Br5 -92°; C2-C4-C6-C7 70°; C4-C6-C7-C8 83°; C9-C10-N11-O12 1° | 0.00 |
| 2 | O1-C2-O3-H16 3°; O1-C2-C4-Br5 -101°; C2-C4-C6-C7 175°; C4-C6-C7-C8 102°; C9-C10-N11-O12 0° | 0.94 |
| 3 | O1-C2-O3-H16 -2°; O1-C2-C4-Br5 104°; C2-C4-C6-C7 62°; C4-C6-C7-C8 79°; C9-C10-N11-O12 -180° | 1.15 |
| 4 | O1-C2-O3-H16 0°; O1-C2-C4-Br5 -150°; C2-C4-C6-C7 -69°; C4-C6-C7-C8 88°; C9-C10-N11-O12 -180° | 2.29 |
| 5 | O1-C2-O3-H16 0°; O1-C2-C4-Br5 -163°; C2-C4-C6-C7 -65°; C4-C6-C7-C8 89°; C9-C10-N11-O12 1° | 2.36 |

CC(=O)N[C@@]1(C(C)(C)CC(=O)O)CC[C@H](CO)S1

| conformer | shape | ΔE (kcal/mol) |
| --- | --- | --- |
| 1 | C1-C2-N4-C5 -172°; C2-N4-C5-C6 -92°; N4-C5-C6-C7 -61°; C5-C6-C9-C10 172°; C6-C9-C10-O11 76° | 0.00 |
| 2 | C1-C2-N4-C5 -176°; C2-N4-C5-C6 -92°; N4-C5-C6-C7 -60°; C5-C6-C9-C10 177°; C6-C9-C10-O11 -83° | 0.47 |
| 3 | C1-C2-N4-C5 -174°; C2-N4-C5-C6 -94°; N4-C5-C6-C7 67°; C5-C6-C9-C10 -172°; C6-C9-C10-O11 90° | 1.45 |
| 4 | C1-C2-N4-C5 -176°; C2-N4-C5-C6 -92°; N4-C5-C6-C7 53°; C5-C6-C9-C10 56°; C6-C9-C10-O11 -111° | 1.49 |
| 5 | C1-C2-N4-C5 -177°; C2-N4-C5-C6 -91°; N4-C5-C6-C7 -177°; C5-C6-C9-C10 -175°; C6-C9-C10-O11 -76° | 2.04 |

C=CC/C=N/C(=O)CCC

| conformer | shape | ΔE (kcal/mol) |
| --- | --- | --- |
| 1 | C1-C2-C3-C4 111°; C2-C3-C4-N5 114°; C4-N5-C6-O7 -50°; N5-C6-C8-C9 -169°; C6-C8-C9-C10 70° | 0.00 |
| 2 | C1-C2-C3-C4 -113°; C2-C3-C4-N5 -114°; C4-N5-C6-O7 51°; N5-C6-C8-C9 172°; C6-C8-C9-C10 -70° | 0.00 |
| 3 | C1-C2-C3-C4 -113°; C2-C3-C4-N5 -114°; C4-N5-C6-O7 49°; N5-C6-C8-C9 177°; C6-C8-C9-C10 179° | 0.11 |
| 4 | C1-C2-C3-C4 -113°; C2-C3-C4-N5 -113°; C4-N5-C6-O7 54°; N5-C6-C8-C9 -171°; C6-C8-C9-C10 72° | 0.14 |
| 5 | C1-C2-C3-C4 117°; C2-C3-C4-N5 -125°; C4-N5-C6-O7 49°; N5-C6-C8-C9 55°; C6-C8-C9-C10 62° | 0.50 |

CO[C@@H]1CC[C@@H](Oc2ncncn2)C1

| conformer | shape | ΔE (kcal/mol) |
| --- | --- | --- |
| 1 | C1-O2-C3-C4 -78°; C5-C6-O7-C8 -170°; C6-O7-C8-N9 1° | 0.00 |
| 2 | C1-O2-C3-C4 -168°; C5-C6-O7-C8 -170°; C6-O7-C8-N9 0° | 0.09 |
| 3 | C1-O2-C3-C4 -168°; C5-C6-O7-C8 -80°; C6-O7-C8-N9 178° | 0.28 |
| 4 | C1-O2-C3-C4 -168°; C5-C6-O7-C8 -78°; C6-O7-C8-N9 -1° | 0.48 |
| 5 | C1-O2-C3-C4 -173°; C5-C6-O7-C8 -165°; C6-O7-C8-N9 -2° | 0.99 |

CO[C@@H]1CC[C@H](Oc2ncncn2)C1

| conformer | shape | ΔE (kcal/mol) |
| --- | --- | --- |
| 1 | C1-O2-C3-C4 -170°; C5-C6-O7-C8 170°; C6-O7-C8-N9 -179° | 0.00 |
| 2 | C1-O2-C3-C4 -170°; C5-C6-O7-C8 168°; C6-O7-C8-N9 179° | 0.01 |
| 3 | C1-O2-C3-C4 -79°; C5-C6-O7-C8 170°; C6-O7-C8-N9 -180° | 0.14 |
| 4 | C1-O2-C3-C4 -173°; C5-C6-O7-C8 172°; C6-O7-C8-N9 -1° | 0.16 |
| 5 | C1-O2-C3-C4 -71°; C5-C6-O7-C8 77°; C6-O7-C8-N9 -180° | 0.51 |